Reaction energies (calculated, isolated molecules, 298.15 K, ±0.4 to 1.2 kcal/mol):

reaction	ΔH (kcal/mol)	ΔG (kcal/mol)
COC(=O)C1CC(c2ccccc2)C1O ⇌ COC(=O)C1=CC(c2ccccc2)C1 + water, O	15.3	3.7
C=CCC=CSCCCO ⇌ C=CCC=CSCC=C + water, O	8.3	-3.0
CC(C)CNC(=O)CCC1CC1 + acetaldehyde, CC=O ⇌ CC(C)CNC(=O)C(C=O)CC1CC1 + methane, C	-3.8	-1.1
CCNS(=O)(=O)c1cc(C(C)(C)C)ccc1[N+](=O)[O-] + water, O ⇌ CCNS(=O)(=O)c1cccc(C(C)(C)C)c1 + nitric acid, O[N+](=O)[O-]	25.5	23.8
CC(C)c1cnc(Cl)cn1 + hydrogen bromide, Br ⇌ CC(C)c1cnc(Br)cn1 + hydrogen chloride, Cl	-0.7	-0.7
hydrogen cyanide, C#N + COC1CC(C)CO1 ⇌ COC1CC(C#N)CO1 + methane, C	-8.2	-8.0
CC(C)(C)N1C(=O)CC(CN)CC1Cl + hydrogen chloride, Cl ⇌ CC(C)(C)N1CCC(CN)CC1=O + chlorine, ClCl	34.2	33.1
Nc1ccc2cc(Cl)c(Br)cc2n1 + hydrogen chloride, Cl ⇌ Nc1ccc2ccc(Br)cc2n1 + chlorine, ClCl	26.8	26.3
CCS + N=CN ⇌ N=C(N)CS + methane, C	-7.1	-5.1
ethane, CC + O=CNC1(CCc2ccccc2)CCCC(O)c2oncc2C1 ⇌ CC(=O)NC1(CCc2ccccc2)CCCC(O)c2oncc2C1 + methane, C	-12.2	-11.5
CC(=O)COC=O + CCN(C)C ⇌ CC(=O)COC(=O)CN(C)C + methane, C	-8.7	-6.4